## Calculated conformers of C=C[C@H](O/C=C/Cl)c1ccccc1 (gas phase, atoms numbered as in the SMILES, hydrogens last, machine-learned potential, ±0.4 kJ/mol)

| conformer | shape | relative energy (kJ/mol) |
| --- | --- | --- |
| 1 | C1-C2-C3-O4 130°; C2-C3-O4-C5 163°; C3-O4-C5-C6 4°; C2-C3-C8-C9 -94° | 0.00 |
| 2 | C1-C2-C3-O4 0°; C2-C3-O4-C5 166°; C3-O4-C5-C6 4°; C2-C3-C8-C9 80° | 1.07 |
| 3 | C1-C2-C3-O4 -132°; C2-C3-O4-C5 76°; C3-O4-C5-C6 -2°; C2-C3-C8-C9 87° | 4.75 |
| 4 | C1-C2-C3-O4 -131°; C2-C3-O4-C5 76°; C3-O4-C5-C6 -2°; C2-C3-C8-C9 126° | 4.88 |
| 5 | C1-C2-C3-O4 -120°; C2-C3-O4-C5 68°; C3-O4-C5-C6 -160°; C2-C3-C8-C9 94° | 6.69 |